# Computed conformers (isolated molecules, atoms numbered as in the SMILES, hydrogens last, ±0.1 kcal/mol)

## C#C/C=C/C(=O)OCSC

conformer: shape, ΔE (kcal/mol)
1: C3-C4-C5-O6 -1°; C4-C5-O7-C8 -178°; C5-O7-C8-S9 85°; O7-C8-S9-C10 70°, 0.00
2: C3-C4-C5-O6 0°; C4-C5-O7-C8 180°; C5-O7-C8-S9 175°; O7-C8-S9-C10 70°, 0.76
3: C3-C4-C5-O6 -178°; C4-C5-O7-C8 -180°; C5-O7-C8-S9 -180°; O7-C8-S9-C10 71°, 1.25

## C#C/C=C\C(=O)OCSC

1: C3-C4-C5-O6 -3°; C4-C5-O7-C8 -180°; C5-O7-C8-S9 -98°; O7-C8-S9-C10 80°, 0.00
2: C3-C4-C5-O6 176°; C4-C5-O7-C8 178°; C5-O7-C8-S9 -179°; O7-C8-S9-C10 67°, 0.64
3: C3-C4-C5-O6 178°; C4-C5-O7-C8 -179°; C5-O7-C8-S9 -96°; O7-C8-S9-C10 81°, 0.67
4: C3-C4-C5-O6 0°; C4-C5-O7-C8 180°; C5-O7-C8-S9 -177°; O7-C8-S9-C10 -69°, 0.77
5: C3-C4-C5-O6 2°; C4-C5-O7-C8 179°; C5-O7-C8-S9 -180°; O7-C8-S9-C10 70°, 0.77

## C#C/C=C\C(=O)OCc1ccc(Cl)cc1

1: C3-C4-C5-O6 0°; C4-C5-O7-C8 178°; C5-O7-C8-C9 -84°; O7-C8-C9-C10 97°, 0.00
2: C3-C4-C5-O6 -2°; C4-C5-O7-C8 179°; C5-O7-C8-C9 -87°; O7-C8-C9-C10 -87°, 0.01
3: C3-C4-C5-O6 2°; C4-C5-O7-C8 179°; C5-O7-C8-C9 -83°; O7-C8-C9-C10 -80°, 0.01
4: C3-C4-C5-O6 173°; C4-C5-O7-C8 176°; C5-O7-C8-C9 -80°; O7-C8-C9-C10 -69°, 0.48
5: C3-C4-C5-O6 -177°; C4-C5-O7-C8 -179°; C5-O7-C8-C9 178°; O7-C8-C9-C10 115°, 0.73